## Effects of one substituent, computed (gas phase, 298.15 K, from a machine-learned potential, ±2 kJ/mol)

### Bond dissociation enthalpy

substituent,molecule,product,bond dissociation enthalpy (kJ/mol)
methoxycarbonyl,COC(=O)CNC(=O)CC(C)(C)C,COC(=O)CN[C]=O + [CH2]C(C)(C)C,371.9
nitro,CC(C)(C)CC(=O)NC[N+](=O)[O-],[CH2]C(C)(C)C + O=[C]NC[N+](=O)[O-],382.6
methylsulfinyl,CS(=O)CNC(=O)CC(C)(C)C,CS(=O)CN[C]=O + [CH2]C(C)(C)C,375.0
tert-butyl,CC(C)(C)CNC(=O)CC(C)(C)C,CC(C)(C)CN[C]=O + [CH2]C(C)(C)C,368.1
phenyl,CC(C)(C)CC(=O)NCc1ccccc1,[CH2]C(C)(C)C + O=[C]NCc1ccccc1,372.1
benzyl,CC(C)(C)CC(=O)NCCc1ccccc1,[CH2]C(C)(C)C + O=[C]NCCc1ccccc1,370.3
vinyl,C=CCNC(=O)CC(C)(C)C,C=CCN[C]=O + [CH2]C(C)(C)C,368.3
amino,CC(C)(C)CC(=O)NCN,[CH2]C(C)(C)C + NCN[C]=O,368.1
4-aminophenyl,CC(C)(C)CC(=O)NCc1ccc(N)cc1,[CH2]C(C)(C)C + Nc1ccc(CN[C]=O)cc1,371.1
H,CNC(=O)CC(C)(C)C,CN[C]=O + [CH2]C(C)(C)C,367.6
isopropenyl,C=C(C)CNC(=O)CC(C)(C)C,C=C(C)CN[C]=O + [CH2]C(C)(C)C,367.5
methoxy,COCNC(=O)CC(C)(C)C,COCN[C]=O + [CH2]C(C)(C)C,366.9
carbamoyl,CC(C)(C)CC(=O)NCC(N)=O,[CH2]C(C)(C)C + NC(=O)CN[C]=O,375.5
carboxy,CC(C)(C)CC(=O)NCC(=O)O,[CH2]C(C)(C)C + O=[C]NCC(=O)O,372.5
acetyl,CC(=O)CNC(=O)CC(C)(C)C,CC(=O)CN[C]=O + [CH2]C(C)(C)C,371.6
4-methoxyphenyl,COc1ccc(CNC(=O)CC(C)(C)C)cc1,COc1ccc(CN[C]=O)cc1 + [CH2]C(C)(C)C,371.9
trifluoromethyl,CC(C)(C)CC(=O)NCC(F)(F)F,[CH2]C(C)(C)C + O=[C]NCC(F)(F)F,375.9
mercapto,CC(C)(C)CC(=O)NCS,[CH2]C(C)(C)C + O=[C]NCS,375.1
methyl,CCNC(=O)CC(C)(C)C,CCN[C]=O + [CH2]C(C)(C)C,368.1
ethynyl,C#CCNC(=O)CC(C)(C)C,C#CCN[C]=O + [CH2]C(C)(C)C,369.8
isopropyl,CC(C)CNC(=O)CC(C)(C)C,CC(C)CN[C]=O + [CH2]C(C)(C)C,369.6
bromo,CC(C)(C)CC(=O)NCBr,[CH2]C(C)(C)C + O=[C]NCBr,377.9
methylsulfonyl,CC(C)(C)CC(=O)NCS(C)(=O)=O,[CH2]C(C)(C)C + CS(=O)(=O)CN[C]=O,379.4
cyclopropyl,CC(C)(C)CC(=O)NCC1CC1,[CH2]C(C)(C)C + O=[C]NCC1CC1,369.1
dimethylamino,CN(C)CNC(=O)CC(C)(C)C,CN(C)CN[C]=O + [CH2]C(C)(C)C,366.2
acetoxy,CC(=O)OCNC(=O)CC(C)(C)C,CC(=O)OCN[C]=O + [CH2]C(C)(C)C,371.2
hydroxymethyl,CC(C)(C)CC(=O)NCCO,[CH2]C(C)(C)C + O=[C]NCCO,374.2
aminomethyl,CC(C)(C)CC(=O)NCCN,[CH2]C(C)(C)C + NCCN[C]=O,367.2
hydroxy,CC(C)(C)CC(=O)NCO,[CH2]C(C)(C)C + O=[C]NCO,374.8
formyl,CC(C)(C)CC(=O)NCC=O,[CH2]C(C)(C)C + O=[C]NCC=O,372.5
fluoro,CC(C)(C)CC(=O)NCF,[CH2]C(C)(C)C + O=[C]NCF,372.2
ethyl,CCCNC(=O)CC(C)(C)C,CCCN[C]=O + [CH2]C(C)(C)C,368.7
chloro,CC(C)(C)CC(=O)NCCl,[CH2]C(C)(C)C + O=[C]NCCl,376.4
methylthio,CSCNC(=O)CC(C)(C)C,CSCN[C]=O + [CH2]C(C)(C)C,369.7
acetamido,CC(=O)NCNC(=O)CC(C)(C)C,CC(=O)NCN[C]=O + [CH2]C(C)(C)C,375.6
cyano,CC(C)(C)CC(=O)NCC#N,[CH2]C(C)(C)C + N#CCN[C]=O,376.9

substituent,molecule,product,bond dissociation enthalpy (kJ/mol)
oxiranyl,Clc1ccc(C2CO2)cc1,Clc1[c]cc(C2CO2)cc1 + [H],478.8
azido,[N-]=[N+]=Nc1ccc(Cl)cc1,[N-]=[N+]=Nc1c[c]c(Cl)cc1 + [H],480.1
cyanomethyl,N#CCc1ccc(Cl)cc1,N#CCc1c[c]c(Cl)cc1 + [H],480.3
hydroxymethyl,OCc1ccc(Cl)cc1,OCc1c[c]c(Cl)cc1 + [H],478.0
methoxy,COc1ccc(Cl)cc1,COc1c[c]c(Cl)cc1 + [H],477.7
tert-butyl,CC(C)(C)c1ccc(Cl)cc1,CC(C)(C)c1c[c]c(Cl)cc1 + [H],477.4
nitro,O=[N+]([O-])c1ccc(Cl)cc1,O=[N+]([O-])c1c[c]c(Cl)cc1 + [H],482.3
methylthio,CSc1ccc(Cl)cc1,CSc1c[c]c(Cl)cc1 + [H],478.0
acetamido,CC(=O)Nc1ccc(Cl)cc1,CC(=O)Nc1c[c]c(Cl)cc1 + [H],478.3
nitrooxy,O=[N+]([O-])Oc1ccc(Cl)cc1,O=[N+]([O-])Oc1c[c]c(Cl)cc1 + [H],481.1
carboxymethyl,O=C(O)Cc1ccc(Cl)cc1,O=C(O)Cc1c[c]c(Cl)cc1 + [H],479.3
formyl,O=Cc1ccc(Cl)cc1,O=Cc1c[c]c(Cl)cc1 + [H],479.6
nitrosooxy,O=NOc1ccc(Cl)cc1,O=NOc1c[c]c(Cl)cc1 + [H],479.7
methyl,Cc1ccc(Cl)cc1,Cc1c[c]c(Cl)cc1 + [H],478.1
cyano,N#Cc1ccc(Cl)cc1,N#Cc1c[c]c(Cl)cc1 + [H],481.9
mercapto,Sc1ccc(Cl)cc1,Sc1c[c]c(Cl)cc1 + [H],478.7
vinyl,C=Cc1ccc(Cl)cc1,C=Cc1c[c]c(Cl)cc1 + [H],478.5
chloromethyl,ClCc1ccc(Cl)cc1,ClCc1c[c]c(Cl)cc1 + [H],479.7
allyl,C=CCc1ccc(Cl)cc1,C=CCc1c[c]c(Cl)cc1 + [H],478.4
phosphonooxy,O=P(O)(O)Oc1ccc(Cl)cc1,O=P(O)(O)Oc1c[c]c(Cl)cc1 + [H],479.8

### Proton affinity

substituent,molecule,product,proton affinity (kJ/mol)
acetoxy,CC(=O)Oc1cncc(C(C)=O)c1,CC(=O)Oc1c[nH+]cc(C(C)=O)c1,923.5
isopropyl,CC(=O)c1cncc(C(C)C)c1,CC(=O)c1c[nH+]cc(C(C)C)c1,937.3
mercapto,CC(=O)c1cncc(S)c1,CC(=O)c1c[nH+]cc(S)c1,913.7
methylthio,CSc1cncc(C(C)=O)c1,CSc1c[nH+]cc(C(C)=O)c1,927.8
benzyl,CC(=O)c1cncc(Cc2ccccc2)c1,CC(=O)c1c[nH+]cc(Cc2ccccc2)c1,943.8
phenyl,CC(=O)c1cncc(-c2ccccc2)c1,CC(=O)c1c[nH+]cc(-c2ccccc2)c1,936.1
aminomethyl,CC(=O)c1cncc(CN)c1,CC(=O)c1c[nH+]cc(CN)c1,944.7
amino,CC(=O)c1cncc(N)c1,CC(=O)c1c[nH+]cc(N)c1,939.9
acetyl,CC(=O)c1cncc(C(C)=O)c1,CC(=O)c1c[nH+]cc(C(C)=O)c1,908.5
acetamido,CC(=O)Nc1cncc(C(C)=O)c1,CC(=O)Nc1c[nH+]cc(C(C)=O)c1,938.6
methyl,CC(=O)c1cncc(C)c1,CC(=O)c1c[nH+]cc(C)c1,931.0
nitro,CC(=O)c1cncc([N+](=O)[O-])c1,CC(=O)c1c[nH+]cc([N+](=O)[O-])c1,867.5
fluoro,CC(=O)c1cncc(F)c1,CC(=O)c1c[nH+]cc(F)c1,892.6
vinyl,C=Cc1cncc(C(C)=O)c1,C=Cc1c[nH+]cc(C(C)=O)c1,926.9
trifluoromethyl,CC(=O)c1cncc(C(F)(F)F)c1,CC(=O)c1c[nH+]cc(C(F)(F)F)c1,885.3
cyano,CC(=O)c1cncc(C#N)c1,CC(=O)c1c[nH+]cc(C#N)c1,868.1
H,CC(=O)c1cccnc1,CC(=O)c1ccc[nH+]c1,918.1
ethynyl,C#Cc1cncc(C(C)=O)c1,C#Cc1c[nH+]cc(C(C)=O)c1,912.5
dimethylamino,CC(=O)c1cncc(N(C)C)c1,CC(=O)c1c[nH+]cc(N(C)C)c1,959.7
bromo,CC(=O)c1cncc(Br)c1,CC(=O)c1c[nH+]cc(Br)c1,899.7
methylsulfonyl,CC(=O)c1cncc(S(C)(=O)=O)c1,CC(=O)c1c[nH+]cc(S(C)(=O)=O)c1,890.1
ethyl,CCc1cncc(C(C)=O)c1,CCc1c[nH+]cc(C(C)=O)c1,934.1
carboxy,CC(=O)c1cncc(C(=O)O)c1,CC(=O)c1c[nH+]cc(C(=O)O)c1,904.2
hydroxymethyl,CC(=O)c1cncc(CO)c1,CC(=O)c1c[nH+]cc(CO)c1,938.0
carbamoyl,CC(=O)c1cncc(C(N)=O)c1,CC(=O)c1c[nH+]cc(C(N)=O)c1,909.5
methoxycarbonyl,COC(=O)c1cncc(C(C)=O)c1,COC(=O)c1c[nH+]cc(C(C)=O)c1,915.0
methoxy,COc1cncc(C(C)=O)c1,COc1c[nH+]cc(C(C)=O)c1,928.2
chloro,CC(=O)c1cncc(Cl)c1,CC(=O)c1c[nH+]cc(Cl)c1,897.4
hydroxy,CC(=O)c1cncc(O)c1,CC(=O)c1c[nH+]cc(O)c1,917.1
cyclopropyl,CC(=O)c1cncc(C2CC2)c1,CC(=O)c1c[nH+]cc(C2CC2)c1,937.6
formyl,CC(=O)c1cncc(C=O)c1,CC(=O)c1c[nH+]cc(C=O)c1,894.7
tert-butyl,CC(=O)c1cncc(C(C)(C)C)c1,CC(=O)c1c[nH+]cc(C(C)(C)C)c1,942.5